Calculated enthalpies of isomers (gas phase, 298.15 K)

C10H17N5O (±0.3 kcal/mol)

{"isomer": "N[C@@]1(N[C@H](CO)c2cncnc2)CCCN1", "enthalpy_above_the_lowest_of_these_kcal_per_mol": 0.0}
{"isomer": "N[C@@]1(N[C@@H](CO)c2cncnc2)CCCN1", "enthalpy_above_the_lowest_of_these_kcal_per_mol": 1.0}

C4H5F2NO2 (±0.19 kcal/mol)

{"isomer": "O=[N+]([O-])/C=C/CC(F)F", "enthalpy_above_the_lowest_of_these_kcal_per_mol": 0.0}
{"isomer": "O=[N+]([O-])/C=C\\CC(F)F", "enthalpy_above_the_lowest_of_these_kcal_per_mol": 1.0}

C13H15NO (±0.2 kcal/mol)

{"isomer": "CC(=O)N/C=C/C=C/c1ccc(C)cc1", "enthalpy_above_the_lowest_of_these_kcal_per_mol": 0.0}
{"isomer": "CC(=O)N/C=C\\C=C\\c1ccc(C)cc1", "enthalpy_above_the_lowest_of_these_kcal_per_mol": 0.5}
{"isomer": "CC(=O)N/C=C\\C=C/c1ccc(C)cc1", "enthalpy_above_the_lowest_of_these_kcal_per_mol": 1.7}
{"isomer": "CC(=O)N/C=C/C=C\\c1ccc(C)cc1", "enthalpy_above_the_lowest_of_these_kcal_per_mol": 2.0}

C4H8ClN3O2 (±0.5 kcal/mol)

{"isomer": "NC(=O)CNC(=O)NCCl", "enthalpy_above_the_lowest_of_these_kcal_per_mol": 0.0}
{"isomer": "NC(=O)CNC(=O)[C@@H](N)Cl", "enthalpy_above_the_lowest_of_these_kcal_per_mol": 4.2}

C12H13NO2 (±0.2 kcal/mol)

{"isomer": "C=C(C)/C=C(\\C)c1ccc([N+](=O)[O-])cc1", "enthalpy_above_the_lowest_of_these_kcal_per_mol": 0.0}
{"isomer": "C=C(C)/C=C(/C)c1ccc([N+](=O)[O-])cc1", "enthalpy_above_the_lowest_of_these_kcal_per_mol": 0.3}

C19H32OSi (±0.3 kcal/mol)

{"isomer": "CCC[Si@@](C)(C[C@@H](C)COC)c1cc(C)c2c(c1)CCC2", "enthalpy_above_the_lowest_of_these_kcal_per_mol": 0.0}
{"isomer": "CCC[Si@@](C)(C[C@H](C)COC)c1cc(C)c2c(c1)CCC2", "enthalpy_above_the_lowest_of_these_kcal_per_mol": 1.3}

C4H2Br2S (±0.3 kcal/mol)

{"isomer": "Brc1cscc1Br", "enthalpy_above_the_lowest_of_these_kcal_per_mol": 0.0}
{"isomer": "Brc1ccc(Br)s1", "enthalpy_above_the_lowest_of_these_kcal_per_mol": 3.3}

C9H12O3S (±0.2 kcal/mol)

{"isomer": "C=C/C=C(\\CC(C)=O)C(=O)[S@@](C)=O", "enthalpy_above_the_lowest_of_these_kcal_per_mol": 0.0}
{"isomer": "C=C/C=C(/CC(C)=O)C(=O)[S@@](C)=O", "enthalpy_above_the_lowest_of_these_kcal_per_mol": 0.0}